## Calculated geometry of NS(=O)(=O)COc1cn[nH]n1, C3H6N4O3S (isolated molecules, Å, at the energy minimum)

Rotational constants (GHz): 2.582, 0.569, 0.548

17
C3H6N4O3S
N -1.472 -1.101 0.751
O 0.102 1.830 0.645
H 1.442 -2.366 1.548
H 2.355 1.971 -0.424
H -0.037 0.140 -2.401
H -2.460 -1.789 2.397
N 1.737 1.932 -1.220
H 1.892 2.668 -1.892
C 0.425 -2.036 1.455
S 0.163 1.832 -0.779
N -1.591 -1.761 1.899
O 0.402 -0.795 -0.657
N -0.501 -2.335 2.365
O -0.576 2.750 -1.583
H -1.382 0.127 -1.213
C -0.305 0.202 -1.351
C -0.192 -1.269 0.460